**Geometry (computed, gas phase, Å, at the energy minimum)**

19
C8H9NO
C 1.597 1.960 -2.242
H 1.513 -1.855 1.425
H -0.713 1.595 0.880
C 1.185 1.044 -1.225
H -2.022 -1.997 0.154
H -1.890 0.451 1.492
H 0.366 -1.787 -0.560
C -0.205 -0.862 -0.404
H -0.569 0.984 2.535
H 1.691 1.118 -0.272
H -0.275 0.092 -2.396
N 1.950 2.714 -3.048
C 0.224 0.139 -1.437
C 0.917 -1.033 1.797
H 1.078 -0.723 2.821
C -1.657 -1.270 -0.593
C -0.831 0.716 1.514
O -2.376 -0.863 -1.469
C 0.016 -0.422 1.026

Structure: C=C(C)[C@@H](C=O)/C=C/C#N